## Calculated conformers (isolated molecules, atoms numbered as in the SMILES, hydrogens last, ±0.1 kcal/mol)

### NCN1CCN(C=O)CC1

conformer: shape | ΔE (kcal/mol)
1: H11-N1-C2-N3 -72°; N1-C2-N3-C4 69°; C5-N6-C7-O8 -3° | 0.00
2: H11-N1-C2-N3 72°; N1-C2-N3-C4 67°; C5-N6-C7-O8 178° | 0.05
3: H11-N1-C2-N3 61°; N1-C2-N3-C4 -63°; C5-N6-C7-O8 -3° | 0.19
4: H11-N1-C2-N3 150°; N1-C2-N3-C4 -61°; C5-N6-C7-O8 176° | 0.88

### NCN1CCN(S)CC1

1: H10-N1-C2-N3 -49°; N1-C2-N3-C4 169°; C5-N6-S7-H18 -64°; C2 on N3 equatorial; S7 on N6 equatorial | 0.00
2: H10-N1-C2-N3 -171°; N1-C2-N3-C4 -171°; C5-N6-S7-H18 64°; C2 on N3 equatorial; S7 on N6 equatorial | 0.31
3: H10-N1-C2-N3 88°; N1-C2-N3-C4 -64°; C5-N6-S7-H18 -64°; C2 on N3 equatorial; S7 on N6 equatorial | 1.28
4: H10-N1-C2-N3 -60°; N1-C2-N3-C4 -63°; C5-N6-S7-H18 118°; C2 on N3 equatorial; S7 on N6 equatorial | 2.89